Enthalpies of isomers (computed, isolated molecules, 298.15 K)

C5H5FS (±1.4 kJ/mol)

isomer: relative enthalpy (kJ/mol)
Cc1cscc1F: 0
FCc1cccs1: 12
Cc1ccc(F)s1: 18
CC#CCC(F)=S: 174
C#CCCC(F)=S: 180

C8H13NO4 (±1 kJ/mol)

O=C(O)[C@@H]1CCCCC[C@H]1[N+](=O)[O-]: 0
O=C(O)[C@@H]1CCCCC[C@@H]1[N+](=O)[O-]: 3

C6H12ClOP (±1.7 kJ/mol)

CP(C)CC(=O)CCCl: 0
CP(C)C/C(O)=C/CCl: 42
CP(C)CO/C=C/CCl: 107
CO[C@@]1(P(C)C)C[C@@H]1Cl: 160

C9H10 (±0.8 kJ/mol)

C#C[C@@H]1CC[C@H]1C#CC: 0
C#C[C@@H]1CC[C@@H]1C#CC: 6

C9H15NO3 (±1 kJ/mol)

C=C(COC)CO/C=C\NC(C)=O: 0
C=C(COC)CO/C=C/NC(C)=O: 15

C9H14BrF3O3 (±1.1 kJ/mol)

CCO[C@@H]1C[C@@H](OC(F)(F)F)[C@H](Br)C[C@H]1O: 0
CCO[C@@H]1C[C@@H](OC(F)(F)F)[C@@H](Br)C[C@@H]1O: 1
CCO[C@@H]1C[C@@H](OC(F)(F)F)[C@H](Br)C[C@@H]1O: 2
CCO[C@@H]1C[C@@H](OC(F)(F)F)[C@@H](Br)C[C@H]1O: 4

C10H11ClFNO (±3 kJ/mol)

CC(=O)NC[C@@H](F)c1ccc(Cl)cc1: 0
N=C(Cc1ccc(F)cc1)OCCCl: 78
CO/C(Cc1ccc(Cl)cc1)=N/CF: 111

C2H6BF3O2Si (±1.7 kJ/mol)

OB(O)C[SiH2]C(F)(F)F: 0
OB(O)[SiH2]CC(F)(F)F: 38